A distorted molecule, computed positions (Å) and forces (meV/Å, ±9). Atoms in the order of the SMILES, hydrogens last

CC(=O)O[C@H](C=O)/C=C/c1ccc(N)cc1

Energy above the relaxed shape: 8979 meV

atom  x (Å)   y (Å)   z (Å)   Fx (meV/Å)  Fy (meV/Å)  Fz (meV/Å)
C1    -2.935  -2.961  3.443   3017        -1058       2047
C2    -2.576  -3.018  2.004   1167        2770        -3409
O3    -3.043  -3.530  0.974   766         394         3846
O4    -1.510  -1.986  1.803   -1909       -3454       -2145
C5    -1.123  -2.118  0.341   1394        6209        3209
C6    -0.303  -3.274  0.078   -5211       10685       -11685
O7    0.010   -3.915  0.859   6473        -13161      15037
C8    -0.203  -0.714  0.277   989         -10483      11488
C9    -0.218  0.015   -0.666  -1692       6391        -8760
C10   0.467   1.181   -1.043  5934        2020        2400
C11   1.853   1.455   -0.184  -2522       3168        -4689
C12   2.615   2.619   -0.557  -11914      -6261       -5331
C13   2.041   3.389   -1.697  10054       3199        6064
N14   2.972   4.541   -1.840  -19130      231         -9887
C15   1.010   3.239   -2.395  -5373       -4366       -1531
C16   0.219   1.998   -2.086  -2647       1772        -2187
H17   -2.876  -1.925  3.913   -549        -1336       -1111
H18   -2.031  -3.522  4.051   -2054       1166        -1628
H19   -3.795  -3.561  3.622   -875        41          369
H20   -1.939  -2.059  -0.297  -1558       389         -1023
H21   -0.002  -3.413  -0.910  505         -9          -2844
H22   0.494   -0.734  1.263   -1523       375         -2559
H23   -1.004  -0.149  -1.344  -1019       -594        -1226
H24   2.022   0.683   0.496   795         -606        1286
H25   3.321   2.818   -0.015  7976        2838        5084
H26   3.719   4.523   -1.522  15736       -729        6299
H27   2.794   4.925   -2.825  1273        -373        2411
H28   0.813   3.888   -3.193  -659        569         -956
H29   -0.804  1.846   -2.711  2556        210         1435

Bond to hydrogen, length, relaxed length, force on H away from its neighbour:
C1–H17 1.139 1.088 -1702
C1–H18 1.225 1.090 -2857
C1–H19 1.064 1.083 746
C5–H20 1.037 1.092 1877
C6–H21 1.042 1.105 2843
C8–H22 1.208 1.084 -2975
C9–H23 1.051 1.087 1646
C11–H24 1.043 1.081 1416
C12–H25 0.912 1.083 9815
N14–H26 0.812 1.006 16958
N14–H27 1.072 1.007 -2560
C15–H28 1.047 1.082 1205
C16–H29 1.208 1.083 -2932